Conformers of C=C(C)C/C(=N/C)OC (calculated, isolated molecules, atoms numbered as in the SMILES, hydrogens last, ±0.4 kJ/mol)

conformer: shape, relative energy (kJ/mol)
- 1: C1-C2-C4-C5 -129°; C2-C4-C5-N6 -104°; C4-C5-O8-C9 17°, 0.0
- 2: C1-C2-C4-C5 -7°; C2-C4-C5-N6 103°; C4-C5-O8-C9 -11°, 0.2
- 3: C1-C2-C4-C5 113°; C2-C4-C5-N6 -4°; C4-C5-O8-C9 -1°, 5.1